**Calculated conformers (gas phase, atoms numbered as in the SMILES, hydrogens last, from a machine-learned potential, ±0.1 kcal/mol)**

NCc1ccc(C(F)(F)F)c(C(=O)O[C@@H]2[C@@H]3CCCN[C@@H]32)c1:

conformer: shape | energy above the lowest (kcal/mol)
- 1: H23-N1-C2-C3 69°; N1-C2-C3-C4 -156°; C5-C6-C7-F8 137°; C6-C11-C12-O13 143°; C11-C12-O14-C15 -179° | 0.00
- 2: H23-N1-C2-C3 173°; N1-C2-C3-C4 142°; C5-C6-C7-F8 21°; C6-C11-C12-O13 138°; C11-C12-O14-C15 -179° | 0.51
- 3: H23-N1-C2-C3 -58°; N1-C2-C3-C4 90°; C5-C6-C7-F8 103°; C6-C11-C12-O13 39°; C11-C12-O14-C15 -179° | 0.67
- 4: H23-N1-C2-C3 -58°; N1-C2-C3-C4 92°; C5-C6-C7-F8 16°; C6-C11-C12-O13 -40°; C11-C12-O14-C15 -179° | 0.81
- 5: H23-N1-C2-C3 71°; N1-C2-C3-C4 32°; C5-C6-C7-F8 -137°; C6-C11-C12-O13 -145°; C11-C12-O14-C15 177° | 2.32

NCc1ccc(C(F)(F)F)c(C(=O)O[C@@H]2[C@H]3CCCN[C@H]32)c1:

- 1: H23-N1-C2-C3 -70°; N1-C2-C3-C4 -33°; C5-C6-C7-F8 100°; C6-C11-C12-O13 -142°; C11-C12-O14-C15 -179° | 0.00
- 2: H23-N1-C2-C3 69°; N1-C2-C3-C4 -151°; C5-C6-C7-F8 139°; C6-C11-C12-O13 137°; C11-C12-O14-C15 179° | 0.70
- 3: H23-N1-C2-C3 -70°; N1-C2-C3-C4 149°; C5-C6-C7-F8 102°; C6-C11-C12-O13 41°; C11-C12-O14-C15 -176° | 1.00
- 4: H23-N1-C2-C3 59°; N1-C2-C3-C4 92°; C5-C6-C7-F8 100°; C6-C11-C12-O13 -138°; C11-C12-O14-C15 -178° | 1.63
- 5: H23-N1-C2-C3 59°; N1-C2-C3-C4 92°; C5-C6-C7-F8 138°; C6-C11-C12-O13 141°; C11-C12-O14-C15 -179° | 2.16